Vibrations of NC(=O)n1nc(S)nc1CS[C@@H]1NCO[C@@H]2CN[C@H]21, C9H14N6O2S2 (computed, gas phase, harmonic)

Vibrational wavenumbers, cm⁻¹: 18, 36, 43, 79, 88, 111, 126, 132, 162, 176, 196, 218, 260, 266, 292, 330, 346, 365, 386, 398, 407, 448, 492, 498, 548, 560, 578, 615, 665, 688, 694, 703, 718, 770, 776, 794, 798, 810, 886, 912, 938, 947, 962, 976, 1009, 1021, 1060, 1105, 1112, 1127, 1130, 1148, 1149, 1172, 1200, 1211, 1234, 1239, 1243, 1268, 1279, 1289, 1314, 1341, 1355, 1364, 1391, 1405, 1420, 1424, 1437, 1446, 1477, 1513, 1518, 1522, 1553, 1603, 1804, 2726, 2974, 3020, 3043, 3060, 3093, 3110, 3132, 3142, 3169, 3532, 3549, 3593, 3743
Zero-point energy: 160.1 kcal/mol
Entropy at 298.15 K (vibrations below 60 cm^-1 counted as 60): 570.2 J/(mol K)
Rotational constants (GHz): 0.580, 0.181, 0.175